Vibrations of Nc1nnc(/C=C(/Cl)[C@]2([N+](=O)[O-])CCSC2)c(Cl)n1, C9H9Cl2N5O2S, calculated (gas phase, harmonic)

Harmonic vibrations (cm^-1): 17, 35, 44, 71, 80, 106, 134, 153, 179, 193, 203, 216, 254, 281, 326, 337, 344, 366, 381, 417, 446, 464, 486, 514, 521, 526, 578, 608, 632, 690, 709, 717, 724, 765, 794, 812, 843, 859, 861, 896, 919, 955, 976, 998, 1038, 1068, 1104, 1120, 1129, 1143, 1167, 1233, 1250, 1269, 1316, 1326, 1334, 1349, 1382, 1394, 1472, 1484, 1496, 1504, 1530, 1590, 1605, 1650, 1682, 3070, 3081, 3083, 3133, 3150, 3160, 3186, 3613, 3747
Zero-point energy: 504.2 kJ/mol
Entropy at 298.15 K (vibrations below 60 cm^-1 counted as 60): 565.8 J/(mol K)
Rotational constants (GHz): 0.467, 0.223, 0.177